## Calculated geometry (gas phase, Å, at the energy minimum)

### FC[C@H]1C=C[C@@H](c2ccncc2)C=C1, C12H12FN

Rotational constants (GHz): 1.439, 0.445, 0.390

26
C12H12FN
N -1.776 2.181 2.862
C 0.796 -0.038 -2.104
C -1.319 0.458 0.687
C 1.633 -1.178 -1.606
C -0.400 0.274 -1.609
H 3.612 -1.529 -0.805
C -0.255 -1.658 -0.043
H 0.761 0.903 1.040
H -0.941 1.123 -2.009
H 1.856 -1.845 -2.450
C -2.780 1.584 2.220
F 2.855 0.171 -0.058
H -3.465 0.272 0.663
H -2.040 -0.823 -0.828
H -0.687 -2.268 0.741
H 1.213 0.559 -2.907
H 1.468 -2.834 -0.153
C -1.062 -0.470 -0.485
C -0.261 1.076 1.351
H 3.510 -0.148 -1.926
C 0.942 -1.969 -0.538
H -3.775 1.803 2.585
C 2.995 -0.693 -1.134
C -0.541 1.917 2.419
C -2.605 0.724 1.140
H 0.265 2.408 2.948

### FC[C@H]1C=C[C@H](c2ccncc2)C=C1, C12H12FN

Rotational constants (GHz): 2.229, 0.309, 0.306

26
C12H12FN
H 1.462 -3.766 -1.233
H 2.353 -1.189 -4.297
C 1.912 -1.330 -3.318
C 1.337 -0.254 -2.649
C 1.417 -2.756 -1.620
C -1.745 1.762 2.869
H 0.203 1.568 -1.235
H -1.782 2.649 2.237
H -1.931 0.183 -1.241
N 1.960 -2.569 -2.828
H -1.228 -0.278 2.779
H 0.398 -1.965 0.097
H -1.182 1.981 3.776
C -1.879 0.324 0.846
H 1.330 0.727 -3.105
H -2.934 0.103 0.942
H 0.940 1.036 2.751
H 1.939 1.115 0.573
C 0.323 0.863 1.877
C 0.129 0.669 -0.613
C 0.774 -0.458 -1.395
F -3.044 1.452 3.244
C -1.324 0.376 -0.364
C 0.822 -1.749 -0.875
C 0.879 0.914 0.667
C -1.131 0.590 2.116